# Calculated conformers (isolated molecules, atoms numbered as in the SMILES, hydrogens last, machine-learned potential, ±0.004 eV)

## C=COC/C=C\S

{"conformer": "1", "shape": "C1-C2-O3-C4 -1°; C2-O3-C4-C5 -76°; O3-C4-C5-C6 139°; C5-C6-S7-H15 -159°", "relative_energy_ev": 0.000}
{"conformer": "2", "shape": "C1-C2-O3-C4 -1°; C2-O3-C4-C5 -179°; O3-C4-C5-C6 -144°; C5-C6-S7-H15 157°", "relative_energy_ev": 0.007}
{"conformer": "3", "shape": "C1-C2-O3-C4 0°; C2-O3-C4-C5 -180°; O3-C4-C5-C6 -179°; C5-C6-S7-H15 0°", "relative_energy_ev": 0.032}
{"conformer": "4", "shape": "C1-C2-O3-C4 1°; C2-O3-C4-C5 -75°; O3-C4-C5-C6 140°; C5-C6-S7-H15 12°", "relative_energy_ev": 0.045}

15
C=COC/C=C\S conformer 1, 0.000 eV
C -1.03 0.65 -1.55
C -1.92 -0.02 -0.82
O -1.81 -0.41 0.47
C -0.61 -0.07 1.14
C 0.53 -0.94 0.72
C 1.78 -0.52 0.48
S 2.28 1.15 0.67
H -1.30 0.89 -2.57
H -0.07 0.97 -1.19
H -2.87 -0.34 -1.23
H -0.38 0.99 0.98
H -0.82 -0.21 2.20
H 0.31 -1.99 0.61
H 2.55 -1.22 0.21
H 3.36 1.06 -0.11

15
C=COC/C=C\S conformer 2, 0.007 eV
C -0.52 -2.45 1.17
C -0.46 -2.28 -0.15
O -0.34 -1.12 -0.83
C -0.30 0.06 -0.04
C -0.18 1.22 -0.97
C 0.54 2.32 -0.72
S 1.41 2.59 0.78
H -0.61 -3.45 1.56
H -0.48 -1.63 1.88
H -0.50 -3.12 -0.83
H -1.21 0.12 0.56
H 0.56 0.02 0.65
H -0.74 1.15 -1.89
H 0.55 3.13 -1.44
H 2.28 3.46 0.28

15
C=COC/C=C\S conformer 3, 0.032 eV
C -1.68 0.97 1.76
C -2.10 0.54 0.57
O -1.36 0.02 -0.43
C 0.03 -0.07 -0.18
C 0.67 -0.66 -1.40
C 1.97 -0.91 -1.52
S 3.23 -0.63 -0.33
H -2.40 1.35 2.46
H -0.64 0.95 2.07
H -3.15 0.57 0.30
H 0.43 0.92 0.04
H 0.20 -0.70 0.70
H 0.01 -0.88 -2.23
H 2.36 -1.33 -2.43
H 2.45 -0.13 0.63

15
C=COC/C=C\S conformer 4, 0.045 eV
C -1.43 1.22 -0.61
C -0.49 1.19 -1.56
O 0.55 0.33 -1.69
C 0.65 -0.69 -0.70
C 1.16 -0.15 0.60
C 0.74 -0.48 1.83
S -0.52 -1.60 2.31
H -2.19 1.97 -0.68
H -1.45 0.54 0.23
H -0.48 1.90 -2.37
H -0.33 -1.17 -0.59
H 1.34 -1.41 -1.11
H 1.96 0.57 0.52
H 1.19 -0.01 2.69
H -0.71 -2.21 1.13

## C=CCOC(=O)[C@H](O)F

{"conformer": "1", "shape": "C1-C2-C3-O4 -116°; C2-C3-O4-C5 -80°; C3-O4-C5-O6 2°; O4-C5-C7-O8 -162°; C5-C7-O8-H16 -28°; hydrogen bond O8-H···O6 2.15 Å", "relative_energy_ev": 0.000}
{"conformer": "2", "shape": "C1-C2-C3-O4 -125°; C2-C3-O4-C5 179°; C3-O4-C5-O6 2°; O4-C5-C7-O8 -163°; C5-C7-O8-H16 -27°; hydrogen bond O8-H···O6 2.15 Å", "relative_energy_ev": 0.008}
{"conformer": "3", "shape": "C1-C2-C3-O4 -1°; C2-C3-O4-C5 179°; C3-O4-C5-O6 2°; O4-C5-C7-O8 -163°; C5-C7-O8-H16 -27°; hydrogen bond O8-H···O6 2.15 Å", "relative_energy_ev": 0.012}
{"conformer": "4", "shape": "C1-C2-C3-O4 -121°; C2-C3-O4-C5 -179°; C3-O4-C5-O6 -1°; O4-C5-C7-O8 41°; C5-C7-O8-H16 -43°", "relative_energy_ev": 0.077}

16
C=CCOC(=O)[C@H](O)F conformer 1, 0.000 eV
C -2.86 1.11 -0.31
C -1.72 0.51 -0.63
C -1.19 -0.66 0.12
O 0.07 -0.35 0.77
C 1.14 -0.38 -0.01
O 1.15 -0.62 -1.19
C 2.43 -0.12 0.77
O 3.43 0.24 -0.08
F 2.72 -1.31 1.41
H -3.45 0.77 0.53
H -3.24 1.95 -0.88
H -1.13 0.85 -1.48
H -1.02 -1.51 -0.54
H -1.85 -0.94 0.93
H 2.31 0.64 1.54
H 3.24 -0.18 -0.93

16
C=CCOC(=O)[C@H](O)F conformer 2, 0.008 eV
C -2.55 -0.93 1.77
C -1.63 -0.00 1.53
C -1.10 0.28 0.17
O 0.34 0.14 0.22
C 0.95 0.35 -0.94
O 0.42 0.67 -1.97
C 2.46 0.10 -0.84
O 3.10 0.67 -1.90
F 2.60 -1.28 -0.86
H -2.95 -1.54 0.97
H -2.95 -1.10 2.76
H -1.23 0.60 2.34
H -1.33 1.30 -0.15
H -1.50 -0.41 -0.57
H 2.89 0.45 0.09
H 2.46 0.71 -2.63

16
C=CCOC(=O)[C@H](O)F conformer 3, 0.012 eV
C -2.54 -1.03 -0.45
C -1.60 -1.09 -1.39
C -0.22 -0.56 -1.26
O -0.06 0.05 0.03
C 1.15 0.54 0.27
O 2.08 0.54 -0.49
C 1.27 1.10 1.69
O 2.35 1.92 1.79
F 1.40 -0.01 2.51
H -3.52 -1.45 -0.63
H -2.36 -0.57 0.51
H -1.81 -1.56 -2.34
H 0.52 -1.35 -1.37
H -0.01 0.19 -2.03
H 0.37 1.63 2.01
H 2.99 1.62 1.13

16
C=CCOC(=O)[C@H](O)F conformer 4, 0.077 eV
C -2.12 -2.15 0.55
C -1.83 -0.86 0.40
C -0.89 -0.36 -0.64
O 0.18 0.33 0.04
C 1.10 0.87 -0.77
O 1.10 0.81 -1.96
C 2.16 1.60 0.06
O 2.53 0.92 1.18
F 1.61 2.83 0.39
H -2.82 -2.49 1.30
H -1.67 -2.90 -0.08
H -2.28 -0.12 1.04
H -1.37 0.35 -1.31
H -0.47 -1.17 -1.23
H 3.04 1.78 -0.55
H 1.73 0.57 1.59

## CSCNC(=O)OCC(C)(C)C

{"conformer": "1", "shape": "C1-S2-C3-N4 67°; S2-C3-N4-C5 -103°; C3-N4-C5-O6 -8°; N4-C5-O7-C8 178°; C5-O7-C8-C9 108°", "relative_energy_ev": 0.000}
{"conformer": "2", "shape": "C1-S2-C3-N4 -64°; S2-C3-N4-C5 100°; C3-N4-C5-O6 13°; N4-C5-O7-C8 -174°; C5-O7-C8-C9 104°", "relative_energy_ev": 0.004}
{"conformer": "3", "shape": "C1-S2-C3-N4 64°; S2-C3-N4-C5 -100°; C3-N4-C5-O6 -13°; N4-C5-O7-C8 177°; C5-O7-C8-C9 174°", "relative_energy_ev": 0.006}
{"conformer": "4", "shape": "C1-S2-C3-N4 70°; S2-C3-N4-C5 80°; C3-N4-C5-O6 15°; N4-C5-O7-C8 -174°; C5-O7-C8-C9 103°", "relative_energy_ev": 0.077}

## CO/C=C\C=N/c1ccccc1

{"conformer": "1", "shape": "C1-O2-C3-C4 170°; C3-C4-C5-N6 178°; C5-N6-C7-C8 -66°", "relative_energy_ev": 0.000}
{"conformer": "2", "shape": "C1-O2-C3-C4 177°; C3-C4-C5-N6 -179°; C5-N6-C7-C8 67°", "relative_energy_ev": 0.000}
{"conformer": "3", "shape": "C1-O2-C3-C4 -177°; C3-C4-C5-N6 -179°; C5-N6-C7-C8 -88°", "relative_energy_ev": 0.002}
{"conformer": "4", "shape": "C1-O2-C3-C4 0°; C3-C4-C5-N6 180°; C5-N6-C7-C8 -92°", "relative_energy_ev": 0.114}